# Computed effects of one substituent (gas phase, 298.15 K, ±0.03 eV)

## Bond dissociation enthalpy

| substituent | molecule | product | bond dissociation enthalpy (eV) |
| --- | --- | --- | --- |
| 4-cyanophenyl | C=CCCCC(Cl)c1ccc(C#N)cc1 | C=CCCC[C](Cl)c1ccc(C#N)cc1 + [H] | 3.695 |
| dihydroxyboryl | C=CCCCC(Cl)B(O)O | C=CCCC[C](Cl)B(O)O + [H] | 3.863 |
| methoxycarbonyl | C=CCCCC(Cl)C(=O)OC | C=CCCC[C](Cl)C(=O)OC + [H] | 3.881 |
| carbamoyl | C=CCCCC(Cl)C(N)=O | C=CCCC[C](Cl)C(N)=O + [H] | 3.921 |
| cyclobutyl | C=CCCCC(Cl)C1CCC1 | C=CCCC[C](Cl)C1CCC1 + [H] | 4.151 |
| aminomethyl | C=CCCCC(Cl)CN | C=CCCC[C](Cl)CN + [H] | 4.196 |
| H | C=CCCCCCl | C=CCCC[CH]Cl + [H] | 4.217 |
| fluoro | C=CCCCC(F)Cl | C=CCCC[C](F)Cl + [H] | 4.242 |

## Loss of water

| substituent | molecule | product | reaction enthalpy (eV) |
| --- | --- | --- | --- |
| isopropyl | Cc1ccc(CC(CO)C(C)C)cc1 | C=C(Cc1ccc(C)cc1)C(C)C + O | 0.259 |
| 2-thienyl | Cc1ccc(CC(CO)c2cccs2)cc1 | C=C(Cc1ccc(C)cc1)c1cccs1 + O | 0.274 |
| cyclobutyl | Cc1ccc(CC(CO)C2CCC2)cc1 | C=C(Cc1ccc(C)cc1)C1CCC1 + O | 0.293 |
| allyl | C=CCC(CO)Cc1ccc(C)cc1 | C=CCC(=C)Cc1ccc(C)cc1 + O | 0.299 |
| ethynyl | C#CC(CO)Cc1ccc(C)cc1 | C#CC(=C)Cc1ccc(C)cc1 + O | 0.305 |
| dimethylphosphino | Cc1ccc(CC(CO)P(C)C)cc1 | C=C(Cc1ccc(C)cc1)P(C)C + O | 0.337 |
| H | Cc1ccc(CCCO)cc1 | C=CCc1ccc(C)cc1 + O | 0.392 |
| aminomethyl | Cc1ccc(CC(CN)CO)cc1 | C=C(CN)Cc1ccc(C)cc1 + O | 0.401 |

## Proton affinity

| substituent | molecule | product | proton affinity (eV) |
| --- | --- | --- | --- |
| nitro | O=[N+]([O-])c1ccc(-c2ccccc2)nc1 | O=[N+]([O-])c1ccc(-c2ccccc2)[nH+]c1 | 9.376 |
| cyano | N#Cc1ccc(-c2ccccc2)nc1 | N#Cc1ccc(-c2ccccc2)[nH+]c1 | 9.396 |
| trifluoromethyl | FC(F)(F)c1ccc(-c2ccccc2)nc1 | FC(F)(F)c1ccc(-c2ccccc2)[nH+]c1 | 9.574 |
| methylsulfonyl | CS(=O)(=O)c1ccc(-c2ccccc2)nc1 | CS(=O)(=O)c1ccc(-c2ccccc2)[nH+]c1 | 9.582 |
| fluoro | Fc1ccc(-c2ccccc2)nc1 | Fc1ccc(-c2ccccc2)[nH+]c1 | 9.654 |
| chloro | Clc1ccc(-c2ccccc2)nc1 | Clc1ccc(-c2ccccc2)[nH+]c1 | 9.684 |
| carboxy | O=C(O)c1ccc(-c2ccccc2)nc1 | O=C(O)c1ccc(-c2ccccc2)[nH+]c1 | 9.732 |
| acetyl | CC(=O)c1ccc(-c2ccccc2)nc1 | CC(=O)c1ccc(-c2ccccc2)[nH+]c1 | 9.751 |
| ethynyl | C#Cc1ccc(-c2ccccc2)nc1 | C#Cc1ccc(-c2ccccc2)[nH+]c1 | 9.820 |
| methoxycarbonyl | COC(=O)c1ccc(-c2ccccc2)nc1 | COC(=O)c1ccc(-c2ccccc2)[nH+]c1 | 9.835 |
| hydroxy | Oc1ccc(-c2ccccc2)nc1 | Oc1ccc(-c2ccccc2)[nH+]c1 | 9.911 |
| H | 2-phenylpyridine, c1ccc(-c2ccccn2)cc1 | c1ccc(-c2cccc[nH+]2)cc1 | 9.912 |
| acetoxy | CC(=O)Oc1ccc(-c2ccccc2)nc1 | CC(=O)Oc1ccc(-c2ccccc2)[nH+]c1 | 9.932 |
| vinyl | C=Cc1ccc(-c2ccccc2)nc1 | C=Cc1ccc(-c2ccccc2)[nH+]c1 | 9.984 |
| methylthio | CSc1ccc(-c2ccccc2)nc1 | CSc1ccc(-c2ccccc2)[nH+]c1 | 10.006 |
| methoxy | COc1ccc(-c2ccccc2)nc1 | COc1ccc(-c2ccccc2)[nH+]c1 | 10.006 |
| phenyl | c1ccc(-c2ccc(-c3ccccc3)nc2)cc1 | c1ccc(-c2ccc(-c3ccccc3)[nH+]c2)cc1 | 10.044 |
| cyclopropyl | c1ccc(-c2ccc(C3CC3)cn2)cc1 | c1ccc(-c2ccc(C3CC3)c[nH+]2)cc1 | 10.087 |
| amino | Nc1ccc(-c2ccccc2)nc1 | Nc1ccc(-c2ccccc2)[nH+]c1 | 10.097 |
| aminomethyl | NCc1ccc(-c2ccccc2)nc1 | NCc1ccc(-c2ccccc2)[nH+]c1 | 10.135 |